Geometry, computed (isolated molecules, Å, at the energy minimum)

20
C6H12S2
H 2.4292 0.4094 -0.1049
H -1.1204 -0.0424 -0.8323
H -0.0413 -2.6227 0.1922
H 0.0884 2.6032 0.3487
H -0.9743 0.0947 2.2496
S 2.1659 -1.8914 -0.4381
C 0.6034 -2.7504 -0.6751
C 1.5354 -0.2132 -0.1476
C -1.5357 0.2140 0.1406
S -2.1996 1.9033 0.0732
H -0.9425 3.8431 -0.3886
H 0.8384 -3.8052 -0.7930
C -0.6983 2.7838 -0.3812
H -0.3614 2.4902 -1.3737
H -2.4105 -0.4155 0.3036
H 0.0975 -2.3973 -1.5720
C -0.5546 0.0420 1.2518
H 1.3573 -0.2308 2.0310
H 0.9547 0.1016 -1.0128
C 0.7683 -0.1165 1.1287

Structure: CSC/C=C\CSC

18
C5H9NO2S
H -3.0710 1.6940 0.1723
H -1.6376 0.7597 0.6302
O 1.6972 0.0731 2.7957
H -1.4585 2.3614 -0.1323
C 0.1898 -0.5818 -1.0386
H 2.6468 -1.3015 0.9728
O 0.1234 -1.4213 2.7363
S -2.1255 0.6915 -1.7364
C 1.5627 -1.2715 0.9054
H 1.4802 0.7286 -0.0143
H 1.1474 -2.2581 0.7321
N 1.0926 -0.8475 2.2685
C 1.0818 -0.2758 -0.0964
C -2.0491 1.4475 -0.1047
H 0.1795 1.3529 -1.9555
H -0.2149 -1.5869 -1.0915
C -0.3563 0.4051 -2.0112
H -0.2886 0.0305 -3.0321

Structure: CSC/C=C/C[N+](=O)[O-]

18
C5H9NO2S
S -1.0238 1.8439 -1.6486
C 0.0960 -1.4750 0.9877
H -1.8686 -0.2702 -2.1873
H -0.6688 2.0215 0.7333
H 0.8638 1.7845 -0.1391
C 0.0700 -0.6501 -1.3898
H -1.7898 -0.0819 -0.4382
H 1.6373 -1.7419 -0.5412
H 0.1404 -2.5149 1.3023
O 2.0817 -1.1463 2.1485
C -1.2379 0.0657 -1.3641
H 0.5993 -0.5961 -2.3337
H -0.9060 -1.0826 1.1024
O 0.4574 0.2423 2.5282
C -0.1057 2.2767 -0.1616
H 0.0433 3.3531 -0.1942
N 0.9475 -0.7313 1.9784
C 0.6638 -1.2975 -0.3830

Structure: CSC/C=C\C[N+](=O)[O-]